Bonds broken and formed (calculated, gas phase, 298.15 K, bond dissociation enthalpies in kJ/mol, from a machine-learned potential, ±2 kJ/mol)

CC(=O)N(C)CP(C)C + Cl → CC(=O)N(C)CCl + CPC: ΔH 39 kJ/mol
  broken: C-P in CC(=O)N(C)CP(C)C 269, Cl-H in Cl 431
  formed: C-Cl in CC(=O)N(C)CCl 326, P-H in CPC 335

C=CCCN=O + S → C=CS + CCN=O: ΔH 11 kJ/mol
  broken: C-C in C=CCCN=O 415, S-H in S 380
  formed: C-S in C=CS 361, C-H in CCN=O 423

CP(C)c1cnccn1 + CCl → C + CP(C)c1nccnc1Cl: ΔH -17 kJ/mol
  broken: H-C in CP(C)c1cnccn1 453, C-Cl in CCl 350
  formed: H-C in C 438, C-Cl in CP(C)c1nccnc1Cl 382